**Calculated interaction energies (isolated molecules, molecules kept rigid in the shapes that they have in contact, zero with the same shapes far apart, machine-learned potential, ±0.4 kJ/mol)**

**Cc1ccco1 and CCO, O···H**

distance (Å): energy (kJ/mol)
- 1.71: -8
- 1.91: -20
- 2.11: -22
- 2.31: -21
- 2.51: -18
- 2.81: -14
- 3.11: -10
- 3.61: -6
- 4.11: -4
- 5.11: -1
- 6.11: -1
- 8.11: 0

**CC(=O)[O-] and O=c1cccc[nH]1, O···H**

- 1.10: -56
- 1.30: -119
- 1.50: -131
- 1.70: -125
- 1.90: -111
- 2.20: -90
- 2.50: -71
- 3.00: -49
- 3.50: -35
- 4.50: -20
- 5.50: -13
- 7.50: -7

**N#CC[C@@H](F)Cl and CC(N)=O, C···O**

- 2.61: -25
- 2.81: -43
- 3.01: -47
- 3.21: -45
- 3.41: -40
- 3.71: -32
- 4.01: -25
- 4.51: -17
- 5.01: -12
- 6.01: -6
- 7.01: -3
- 9.01: -1